## Bonds broken and formed, computed (gas phase, 298.15 K, bond dissociation enthalpies in kJ/mol, machine-learned potential, ±3 kJ/mol)

COc1cccc2cc(C3CC3)[nH]c12 + Cl → COc1cc(Cl)cc2cc(C3CC3)[nH]c12 + [H][H]: ΔH 60.2 kJ/mol
  broken: C-H in COc1cccc2cc(C3CC3)[nH]c12 471.6, Cl-H in Cl 431.1
  formed: C-Cl in COc1cc(Cl)cc2cc(C3CC3)[nH]c12 407.1, H-H in [H][H] 435.4